**Vibrations, calculated (isolated molecules, harmonic)**

CSCNCC(C)(C)C, C7H17NS

Harmonic vibrations (cm^-1): 30, 38, 93, 125, 167, 200, 216, 236, 264, 278, 316, 333, 343, 402, 410, 451, 530, 665, 750, 762, 772, 873, 933, 949, 953, 957, 963, 972, 991, 1034, 1068, 1106, 1164, 1211, 1251, 1293, 1301, 1311, 1338, 1356, 1389, 1400, 1402, 1430, 1464, 1477, 1485, 1489, 1493, 1494, 1498, 1510, 1516, 1521, 1530, 2974, 3020, 3024, 3030, 3032, 3043, 3054, 3094, 3098, 3100, 3102, 3105, 3112, 3115, 3124, 3144, 3538
Zero-point energy: 6.398 eV
Entropy at 298.15 K (vibrations below 60 cm^-1 counted as 60): 451.7 J/(mol K)
Rotational constants (GHz): 2.523, 0.620, 0.601

CO[C@@H](CO)[C@@]12CSCC[C@@H]1C[C@]1(/C=N/O)C[C@H](CN)C[C@H]1C2, C17H30N2O3S

Harmonic vibrations (cm^-1): 35, 40, 65, 69, 86, 93, 99, 116, 130, 138, 149, 155, 171, 190, 201, 227, 236, 244, 264, 275, 288, 307, 316, 325, 339, 346, 388, 392, 409, 418, 439, 456, 462, 480, 498, 529, 540, 566, 577, 626, 658, 674, 694, 756, 776, 811, 818, 824, 850, 865, 874, 908, 917, 925, 937, 950, 960, 964, 985, 996, 1008, 1017, 1034, 1051, 1061, 1079, 1080, 1093, 1098, 1108, 1114, 1124, 1129, 1144, 1153, 1155, 1162, 1186, 1189, 1189, 1208, 1215, 1230, 1246, 1256, 1262, 1271, 1290, 1293, 1296, 1305, 1317, 1319, 1323, 1328, 1338, 1347, 1350, 1368, 1375, 1383, 1392, 1398, 1404, 1420, 1427, 1427, 1444, 1445, 1465, 1479, 1483, 1489, 1491, 1493, 1498, 1498, 1508, 1511, 1522, 1528, 1659, 1695, 2974, 3004, 3012, 3020, 3022, 3023, 3024, 3027, 3039, 3048, 3050, 3055, 3056, 3060, 3072, 3074, 3077, 3088, 3090, 3094, 3104, 3107, 3110, 3110, 3115, 3132, 3500, 3588, 3813, 3843
Zero-point energy: 12.729 eV
Entropy at 298.15 K (vibrations below 60 cm^-1 counted as 60): 669.7 J/(mol K)
Rotational constants (GHz): 0.321, 0.160, 0.148

CO[C@@H](CO)[C@@]12CSCC[C@@H]1C[C@]1(/C=N\O)C[C@@H](CN)C[C@@H]1C2, C17H30N2O3S

Harmonic vibrations (cm^-1): 29, 32, 48, 54, 69, 81, 106, 122, 126, 129, 144, 152, 170, 195, 215, 222, 236, 265, 273, 284, 295, 318, 337, 348, 354, 377, 401, 406, 424, 427, 432, 443, 478, 497, 519, 536, 580, 597, 622, 665, 688, 699, 728, 740, 808, 818, 835, 848, 854, 873, 877, 884, 892, 911, 921, 934, 943, 955, 960, 987, 999, 1025, 1039, 1043, 1050, 1066, 1081, 1088, 1094, 1102, 1118, 1119, 1133, 1143, 1150, 1159, 1175, 1186, 1188, 1207, 1215, 1228, 1238, 1240, 1247, 1259, 1272, 1283, 1284, 1301, 1309, 1315, 1316, 1328, 1337, 1345, 1346, 1359, 1366, 1369, 1374, 1380, 1391, 1392, 1396, 1402, 1404, 1431, 1437, 1473, 1481, 1486, 1490, 1498, 1500, 1502, 1509, 1514, 1516, 1518, 1534, 1661, 1696, 2958, 2974, 3001, 3010, 3015, 3017, 3019, 3030, 3036, 3038, 3039, 3045, 3058, 3066, 3067, 3075, 3081, 3082, 3091, 3095, 3109, 3110, 3114, 3130, 3138, 3142, 3504, 3589, 3800, 3841
Zero-point energy: 12.742 eV
Entropy at 298.15 K (vibrations below 60 cm^-1 counted as 60): 667.7 J/(mol K)
Rotational constants (GHz): 0.326, 0.169, 0.160

CO[C@@H](CO)[C@@]12CSCC[C@H]1C[C@]1(/C=N\O)C[C@H](CN)C[C@@H]1C2, C17H30N2O3S

Harmonic vibrations (cm^-1): 27, 56, 61, 76, 80, 94, 114, 118, 141, 154, 155, 166, 180, 206, 220, 234, 245, 258, 278, 291, 302, 319, 329, 334, 344, 362, 382, 396, 412, 423, 434, 448, 469, 478, 500, 551, 564, 613, 638, 663, 692, 702, 738, 758, 765, 802, 824, 834, 844, 851, 875, 882, 894, 901, 909, 922, 947, 980, 983, 1010, 1014, 1019, 1027, 1049, 1053, 1068, 1086, 1097, 1104, 1116, 1121, 1126, 1137, 1139, 1151, 1173, 1181, 1187, 1198, 1205, 1216, 1233, 1236, 1240, 1248, 1256, 1275, 1287, 1294, 1301, 1315, 1323, 1327, 1329, 1332, 1345, 1350, 1352, 1356, 1373, 1381, 1383, 1388, 1394, 1405, 1411, 1433, 1435, 1445, 1463, 1471, 1478, 1485, 1488, 1499, 1500, 1502, 1506, 1516, 1517, 1537, 1660, 1699, 2952, 2976, 3004, 3013, 3014, 3014, 3021, 3026, 3027, 3029, 3044, 3045, 3053, 3055, 3062, 3070, 3075, 3088, 3093, 3098, 3100, 3113, 3116, 3133, 3136, 3145, 3502, 3587, 3738, 3835
Zero-point energy: 12.747 eV
Entropy at 298.15 K (vibrations below 60 cm^-1 counted as 60): 658.7 J/(mol K)
Rotational constants (GHz): 0.359, 0.177, 0.154

CO[C@@H](CO)[C@]12CSCC[C@@H]1C[C@@]1(/C=N\O)C[C@H](CN)C[C@@H]1C2, C17H30N2O3S

Harmonic vibrations (cm^-1): 53, 61, 72, 76, 84, 98, 113, 125, 136, 143, 157, 180, 191, 204, 212, 228, 243, 261, 271, 281, 284, 302, 311, 325, 353, 358, 369, 381, 398, 410, 434, 454, 501, 521, 531, 543, 574, 593, 622, 637, 663, 685, 701, 766, 778, 806, 823, 836, 850, 857, 883, 885, 892, 896, 902, 916, 918, 953, 982, 995, 1003, 1018, 1039, 1045, 1064, 1078, 1084, 1089, 1100, 1107, 1122, 1128, 1132, 1148, 1158, 1164, 1177, 1183, 1185, 1204, 1214, 1221, 1229, 1233, 1241, 1249, 1263, 1279, 1290, 1291, 1302, 1320, 1323, 1325, 1332, 1341, 1349, 1357, 1370, 1373, 1376, 1380, 1394, 1396, 1401, 1403, 1407, 1430, 1455, 1471, 1478, 1479, 1484, 1493, 1495, 1496, 1501, 1502, 1509, 1513, 1526, 1663, 1700, 2984, 2992, 3008, 3016, 3020, 3021, 3030, 3032, 3033, 3034, 3035, 3036, 3044, 3049, 3051, 3061, 3074, 3074, 3089, 3104, 3108, 3110, 3115, 3124, 3133, 3180, 3506, 3589, 3844, 3856
Zero-point energy: 12.740 eV
Entropy at 298.15 K (vibrations below 60 cm^-1 counted as 60): 658.1 J/(mol K)
Rotational constants (GHz): 0.406, 0.168, 0.162

C1CC[C@@H]2CCNCN[C@H]2CC1, C10H20N2

Harmonic vibrations (cm^-1): 86, 97, 157, 191, 221, 253, 285, 289, 331, 346, 374, 409, 461, 488, 533, 540, 569, 733, 740, 760, 780, 822, 872, 891, 905, 944, 962, 984, 998, 1008, 1044, 1057, 1069, 1093, 1120, 1129, 1148, 1151, 1168, 1194, 1200, 1220, 1240, 1261, 1277, 1297, 1306, 1314, 1337, 1340, 1347, 1369, 1374, 1383, 1387, 1393, 1397, 1404, 1405, 1422, 1476, 1486, 1491, 1492, 1494, 1495, 1509, 1514, 1519, 1525, 2930, 2964, 2986, 3008, 3014, 3017, 3025, 3028, 3035, 3036, 3043, 3048, 3057, 3059, 3063, 3074, 3083, 3100, 3534, 3549
Zero-point energy: 8.154 eV
Entropy at 298.15 K (vibrations below 60 cm^-1 counted as 60): 424.9 J/(mol K)
Rotational constants (GHz): 1.745, 0.649, 0.518